## Computed conformers (isolated molecules, atoms numbered as in the SMILES, hydrogens last, ±0.1 kcal/mol)

### C=C(/C=C\Cc1ccccc1)CN

| conformer | shape | ΔE (kcal/mol) |
| --- | --- | --- |
| 1 | C1-C2-C3-C4 51°; C3-C4-C5-C6 126°; C4-C5-C6-C7 -80°; C1-C2-C12-N13 -115°; C2-C12-N13-H27 59° | 0.00 |
| 2 | C1-C2-C3-C4 46°; C3-C4-C5-C6 130°; C4-C5-C6-C7 98°; C1-C2-C12-N13 -118°; C2-C12-N13-H27 -59° | 0.04 |
| 3 | C1-C2-C3-C4 45°; C3-C4-C5-C6 134°; C4-C5-C6-C7 114°; C1-C2-C12-N13 1°; C2-C12-N13-H27 57° | 0.25 |
| 4 | C1-C2-C3-C4 58°; C3-C4-C5-C6 118°; C4-C5-C6-C7 97°; C1-C2-C12-N13 -118°; C2-C12-N13-H27 -176° | 0.31 |
| 5 | C1-C2-C3-C4 178°; C3-C4-C5-C6 130°; C4-C5-C6-C7 -72°; C1-C2-C12-N13 109°; C2-C12-N13-H27 -60° | 0.53 |

### CC(=O)NCC(=O)[C@@H](O)c1ccncc1

| conformer | shape | ΔE (kcal/mol) |
| --- | --- | --- |
| 1 | C1-C2-N4-C5 174°; C2-N4-C5-C6 -57°; N4-C5-C6-O7 -53°; C5-C6-C8-O9 -37°; C6-C8-O9-H23 -41°; hydrogen bond O9-H···O3 1.89 Å | 0.00 |
| 2 | C1-C2-N4-C5 179°; C2-N4-C5-C6 175°; N4-C5-C6-O7 5°; C5-C6-C8-O9 -180°; C6-C8-O9-H23 -4°; hydrogen bond O9-H···O7 1.98 Å | 1.17 |
| 3 | C1-C2-N4-C5 -173°; C2-N4-C5-C6 63°; N4-C5-C6-O7 32°; C5-C6-C8-O9 -175°; C6-C8-O9-H23 -9°; hydrogen bond O9-H···O7 2.00 Å | 1.19 |
| 4 | C1-C2-N4-C5 -179°; C2-N4-C5-C6 -85°; N4-C5-C6-O7 -167°; C5-C6-C8-O9 173°; C6-C8-O9-H23 3°; hydrogen bond O9-H···O7 1.97 Å | 2.13 |

### COC(=O)CP(=O)(OC)OC

| conformer | shape | ΔE (kcal/mol) |
| --- | --- | --- |
| 1 | C1-O2-C3-O4 3°; O2-C3-C5-P6 111°; C3-C5-P6-O7 -49°; C5-P6-O8-C9 177°; C5-P6-O10-C11 -100° | 0.00 |
| 2 | C1-O2-C3-O4 -2°; O2-C3-C5-P6 -113°; C3-C5-P6-O7 53°; C5-P6-O8-C9 101°; C5-P6-O10-C11 -177° | 0.02 |
| 3 | C1-O2-C3-O4 -3°; O2-C3-C5-P6 -59°; C3-C5-P6-O7 -41°; C5-P6-O8-C9 177°; C5-P6-O10-C11 -105° | 0.94 |
| 4 | C1-O2-C3-O4 3°; O2-C3-C5-P6 86°; C3-C5-P6-O7 -168°; C5-P6-O8-C9 176°; C5-P6-O10-C11 -85° | 1.10 |
| 5 | C1-O2-C3-O4 4°; O2-C3-C5-P6 97°; C3-C5-P6-O7 -45°; C5-P6-O8-C9 -167°; C5-P6-O10-C11 92° | 1.86 |

### C=C(OC)C1CC1

| conformer | shape | ΔE (kcal/mol) |
| --- | --- | --- |
| 1 | C1-C2-O3-C4 1°; C1-C2-C5-C6 91° | 0.00 |
| 2 | C1-C2-O3-C4 -156°; C1-C2-C5-C6 -100° | 4.00 |